**Computed conformers (gas phase, atoms numbered as in the SMILES, hydrogens last, ±0.4 kJ/mol)**

O[C@H](Cc1nc[nH]n1)O[C@H]1C[C@@H]2CCCCS[C@H]21:

conformer,shape,ΔE (kJ/mol)
1,H19-O1-C2-C3 46°; O1-C2-C3-C4 -64°; C2-C3-C4-N5 45°; O1-C2-O9-C10 -60°; C2-O9-C10-C11 100°; hydrogen bond O1-H···N5 1.99 Å,0.00
2,H19-O1-C2-C3 61°; O1-C2-C3-C4 164°; C2-C3-C4-N5 -81°; O1-C2-O9-C10 -75°; C2-O9-C10-C11 168°,4.91
3,H19-O1-C2-C3 48°; O1-C2-C3-C4 -66°; C2-C3-C4-N5 -124°; O1-C2-O9-C10 -75°; C2-O9-C10-C11 171°; hydrogen bond O1-H···N8 2.09 Å,5.02
4,H19-O1-C2-C3 -53°; O1-C2-C3-C4 67°; C2-C3-C4-N5 -41°; O1-C2-O9-C10 -74°; C2-O9-C10-C11 172°; hydrogen bond O1-H···N5 2.03 Å,10.18
5,H19-O1-C2-C3 52°; O1-C2-C3-C4 -75°; C2-C3-C4-N5 -106°; O1-C2-O9-C10 -169°; C2-O9-C10-C11 91°; hydrogen bond O1-H···N8 2.22 Å,12.78

O[C@H](Cc1ncn[nH]1)OC(F)(F)F:

conformer,shape,ΔE (kJ/mol)
1,H14-O1-C2-C3 43°; O1-C2-C3-C4 -61°; C2-C3-C4-N5 50°; O1-C2-O9-C10 -90°; C2-O9-C10-F11 174°; hydrogen bond O1-H···N5 1.97 Å,0.00
2,H14-O1-C2-C3 42°; O1-C2-C3-C4 -60°; C2-C3-C4-N5 49°; O1-C2-O9-C10 -73°; C2-O9-C10-F11 69°; hydrogen bond O1-H···N5 1.96 Å,0.10
3,H14-O1-C2-C3 -174°; O1-C2-C3-C4 63°; C2-C3-C4-N5 128°; O1-C2-O9-C10 -90°; C2-O9-C10-F11 -69°,6.38
4,H14-O1-C2-C3 -174°; O1-C2-C3-C4 -63°; C2-C3-C4-N5 -141°; O1-C2-O9-C10 -90°; C2-O9-C10-F11 52°; hydrogen bond N8-H···O1 2.26 Å,8.64
5,H14-O1-C2-C3 -172°; O1-C2-C3-C4 177°; C2-C3-C4-N5 -82°; O1-C2-O9-C10 -93°; C2-O9-C10-F11 52°,9.07

O[C@H](Cc1nnc2n[nH]nc2n1)C(F)F:

conformer,shape,ΔE (kJ/mol)
1,H16-O1-C2-C3 39°; O1-C2-C3-C4 -64°; C2-C3-C4-N5 51°; O1-C2-C13-F14 -172°; hydrogen bond O1-H···N5 1.97 Å,0.00
2,H16-O1-C2-C3 -47°; O1-C2-C3-C4 73°; C2-C3-C4-N5 -49°; O1-C2-C13-F14 -169°; hydrogen bond O1-H···N5 2.04 Å,1.72
3,H16-O1-C2-C3 -66°; O1-C2-C3-C4 67°; C2-C3-C4-N5 168°; O1-C2-C13-F14 71°; hydrogen bond O1-H···N12 2.13 Å,2.01
4,H16-O1-C2-C3 -175°; O1-C2-C3-C4 60°; C2-C3-C4-N5 58°; O1-C2-C13-F14 -61°,5.75
5,H16-O1-C2-C3 57°; O1-C2-C3-C4 -63°; C2-C3-C4-N5 -164°; O1-C2-C13-F14 176°; hydrogen bond O1-H···N12 2.10 Å,7.93

O[C@H](Cc1nnco1)Oc1cc2c(c3[nH]cnc13)CC2:

conformer,shape,ΔE (kJ/mol)
1,H21-O1-C2-C3 -169°; O1-C2-C3-C4 -179°; C2-C3-C4-N5 -75°; O1-C2-O9-C10 -91°; C2-O9-C10-C11 -147°; hydrogen bond O1-H···N17 1.86 Å,0.00
2,H21-O1-C2-C3 -171°; O1-C2-C3-C4 176°; C2-C3-C4-N5 -36°; O1-C2-O9-C10 -94°; C2-O9-C10-C11 -144°; hydrogen bond O1-H···N17 1.88 Å,0.59
3,H21-O1-C2-C3 -168°; O1-C2-C3-C4 62°; C2-C3-C4-N5 81°; O1-C2-O9-C10 -91°; C2-O9-C10-C11 -148°; hydrogen bond O1-H···N17 1.87 Å,1.77
4,H21-O1-C2-C3 -164°; O1-C2-C3-C4 -51°; C2-C3-C4-N5 115°; O1-C2-O9-C10 -83°; C2-O9-C10-C11 -158°; hydrogen bond O1-H···N17 1.85 Å,8.95

O[C@H](Cc1nnns1)[C@H]1Cc2ocnc2C[C@H](OC(F)(F)F)C1:

conformer,shape,ΔE (kJ/mol)
1,H24-O1-C2-C3 -60°; O1-C2-C3-C4 68°; C2-C3-C4-N5 -29°; O1-C2-C9-C10 -61°; C16-C17-O18-C19 104°; hydrogen bond O1-H···N5 2.08 Å,0.00
2,H24-O1-C2-C3 -58°; O1-C2-C3-C4 68°; C2-C3-C4-N5 -33°; O1-C2-C9-C10 67°; C16-C17-O18-C19 107°; hydrogen bond O1-H···N5 2.06 Å,2.90
3,H24-O1-C2-C3 -175°; O1-C2-C3-C4 -60°; C2-C3-C4-N5 -120°; O1-C2-C9-C10 52°; C16-C17-O18-C19 161°,5.92
4,H24-O1-C2-C3 -155°; O1-C2-C3-C4 -66°; C2-C3-C4-N5 -111°; O1-C2-C9-C10 175°; C16-C17-O18-C19 142°,7.77

O[C@H](Cc1nnns1)[C@H]1Cc2ocnc2C[C@@H](OC(F)(F)F)C1:

conformer,shape,ΔE (kJ/mol)
1,H24-O1-C2-C3 -65°; O1-C2-C3-C4 62°; C2-C3-C4-N5 -14°; O1-C2-C9-C10 172°; C16-C17-O18-C19 -124°; hydrogen bond O1-H···N5 2.04 Å,0.00
2,H24-O1-C2-C3 -76°; O1-C2-C3-C4 -65°; C2-C3-C4-N5 -125°; O1-C2-C9-C10 170°; C16-C17-O18-C19 -114°,2.56
3,H24-O1-C2-C3 -173°; O1-C2-C3-C4 -58°; C2-C3-C4-N5 -120°; O1-C2-C9-C10 53°; C16-C17-O18-C19 -128°,3.79
4,H24-O1-C2-C3 66°; O1-C2-C3-C4 169°; C2-C3-C4-N5 89°; O1-C2-C9-C10 -71°; C16-C17-O18-C19 -134°,7.99
5,H24-O1-C2-C3 42°; O1-C2-C3-C4 -62°; C2-C3-C4-N5 49°; O1-C2-C9-C10 55°; C16-C17-O18-C19 -168°; hydrogen bond O1-H···N5 2.04 Å,8.86